Bond strengths (computed, gas phase, 298.15 K, ±0.4 kcal/mol)

**[SiH3]C=CCl**

bond	radicals formed	bond dissociation enthalpy (kcal/mol)
Si-H	[SiH2]C=CCl + [H] (hydrogen atom)	90.5
C-Cl	[CH]=C[SiH3] + [Cl] (chlorine atom)	93.2
C-Si	[SiH3] + [CH]=CCl	99.2
C-H	[SiH3][C]=CCl + [H] (hydrogen atom)	104.9
C-H	[SiH3]C=[C]Cl + [H] (hydrogen atom)	107.0

**COC(=O)c1cc[nH]n1**

bond	radicals formed	bond dissociation enthalpy (kcal/mol)
C-O	[CH3] (methyl radical) + [O]C(=O)c1cc[nH]n1	87.9
C-H	[CH2]OC(=O)c1cc[nH]n1 + [H] (hydrogen atom)	99.1
C-O	C[O] (methoxy radical) + O=[C]c1cc[nH]n1	99.8
N-H	COC(=O)C1=N[N]C=C1 + [H] (hydrogen atom)	110.5
C-C	CO[C]=O + [c]1cc[nH]n1	110.8
C-H	COC(=O)c1c[c][nH]n1 + [H] (hydrogen atom)	120.0
C-H	COC(=O)c1[c]c[nH]n1 + [H] (hydrogen atom)	122.2

**O=C(O)CC=NC[N+](=O)[O-]**

bond	radicals formed	bond dissociation enthalpy (kcal/mol)
C-N	[CH2]N=CCC(=O)O + O=[N+][O-]	47.5
C-N	[N]=CCC(=O)O + [CH2][N+](=O)[O-]	74.3
C-C	O=[C]O + [CH2]C=NC[N+](=O)[O-]	81.2
C-H	O=C(O)[CH]C=NC[N+](=O)[O-] + [H] (hydrogen atom)	87.6
C-C	[CH2]C(=O)O + [CH]=NC[N+](=O)[O-]	87.6
C-H	O=C(O)CC=N[CH][N+](=O)[O-] + [H] (hydrogen atom)	88.3
C-H	O=C(O)C[C]=NC[N+](=O)[O-] + [H] (hydrogen atom)	100.0
C-O	O=[C]CC=NC[N+](=O)[O-] + [OH] (hydroxyl radical)	110.0
O-H	[O]C(=O)CC=NC[N+](=O)[O-] + [H] (hydrogen atom)	111.4

**CN(C)CCl**

bond	radicals formed	bond dissociation enthalpy (kcal/mol)
C-Cl	[CH2]N(C)C + [Cl] (chlorine atom)	81.9
C-N	C[N]C + [CH2]Cl	83.8
C-N	[CH3] (methyl radical) + C[N]CCl	84.0
C-H	[CH2]N(C)CCl + [H] (hydrogen atom)	94.6
C-H	CN(C)[CH]Cl + [H] (hydrogen atom)	96.9